# Tautomeric equilibria, computed (gas phase, 298.15 K, machine-learned potential, ±0.4 kcal/mol)

| tautomer A | tautomer B | ΔH (A to B) (kcal/mol) | ΔG (A to B) (kcal/mol) | B at equilibrium (%) |
| --- | --- | --- | --- | --- |
| CSC=C(O)OC=CO | CSCC(=O)OCC=O | -32.1 | -30.9 | >99 |
| CSC=C(O)OCC=O | CSCC(=O)OCC=O | -25.4 | -25.8 | >99 |
| CSCC(=O)OC=CO | CSCC(=O)OCC=O | -6.6 | -6.6 | >99 |
| C=C(O)OCC(=O)F | CC(=O)OCC(=O)F | -27.7 | -28.2 | >99 |
| CC(=O)OC=C(O)F | CC(=O)OCC(=O)F | -23.4 | -24.1 | >99 |
| C=C(O)OC=C(O)F | CC(=O)OCC(=O)F | -49.9 | -50.4 | >99 |
| C=C1N=CC=C(F)N1 | Cc1nccc(F)n1 | -28.8 | -29.0 | >99 |
| C=C1N=C(F)C=CN1 | Cc1nccc(F)n1 | -22.3 | -22.6 | >99 |
| C=C(O)C1CCN(N)C1 | CC(=O)C1CCN(N)C1 | -8.9 | -10.3 | >99 |
| CC(O)=C1CCN(N)C1 | CC(=O)C1CCN(N)C1 | -9.4 | -9.7 | >99 |
| C=CCC(COC)N=O | C=CCC(COC)=NO | -17.1 | -17.0 | >99 |
| N#CC1CCC(O)=N1 | N#CC1CCC(=O)N1 | -9.9 | -10.0 | >99 |
| N#CC1CC=C(O)N1 | N#CC1CCC(=O)N1 | -25.0 | -25.1 | >99 |
| OC(=C[SiH3])SCF | O=C(C[SiH3])SCF | -17.2 | -17.5 | >99 |
| OC1CNN=N1 | OC1CN=NN1 | -3.6 | -2.9 | >99 |